Calculated bond dissociation enthalpy by substituent (isolated molecules, 298.15 K, ±1.9 kJ/mol)

substituent	molecule	product	bond dissociation enthalpy (kJ/mol)
carbamoyl	C=CCOCC(N)=O	C=CC[O] + [CH2]C(N)=O	349
ethyl	C=CCOCCC	C=CC[O] + [CH2]CC	360
cyclopropyl	C=CCOCC1CC1	C=CC[O] + [CH2]C1CC1	349
fluoro	C=CCOCF	C=CC[O] + [CH2]F	394
methoxy	C=CCOCOC	C=CC[O] + [CH2]OC	373
chloro	C=CCOCCl	C=CC[O] + [CH2]Cl	364
acetamido	C=CCOCNC(C)=O	C=CC[O] + [CH2]NC(C)=O	350
phenyl	C=CCOCc1ccccc1	C=CC[O] + [CH2]c1ccccc1	307